Geometry (computed, isolated molecules, Å, at the energy minimum):

31
C13H15NO2
C 0.632 -3.423 1.851
H 0.647 1.892 -0.183
O 1.994 0.302 1.555
C 3.663 1.726 2.419
C -0.471 -3.911 1.122
C 0.315 0.872 -0.068
H 4.435 1.009 2.151
C -0.660 -1.736 0.117
H -3.649 2.097 -3.880
H -2.129 0.271 -3.120
H 2.814 1.829 0.438
H -1.963 -3.400 -0.325
H -0.793 -4.934 1.252
O -1.301 1.438 -1.638
C -1.288 -0.816 -0.764
C 2.499 1.627 1.466
C -0.799 0.460 -0.843
H 3.339 1.521 3.437
C -2.410 1.094 -2.457
H 1.711 2.337 1.729
H -2.136 -1.146 -1.344
H 4.088 2.728 2.382
H 1.156 -4.075 2.539
C 0.934 -0.004 0.785
C 0.454 -1.353 0.901
C -1.112 -3.066 0.255
H -1.967 2.641 -3.877
N 1.088 -2.193 1.753
H -3.059 3.136 -2.578
C -2.793 2.320 -3.246
H -3.237 0.757 -1.826
SMILES: CCOc1cc(OCC)c2ncccc2c1